**Heats of reaction, computed (gas phase, 298.15 K, ±0.02 to 0.05 eV)**

reaction	ΔH (eV)	ΔG (eV)	log10 K
CC (ethane) + CC(N)CCl = CC(C)(N)CCl + C (methane)	-0.258	-0.204	3.4
CC(C)(N)C(Cl)Cl + Cl (hydrogen chloride) = CC(C)(N)CCl + ClCl (chlorine)	1.196	1.161	-19.6
CC(C)(C)c1ccc(C(=O)O)c(Br)c1 + Oc1cccc2c1CCCC2 = CC(C)(C)c1ccc(C(=O)Oc2cccc3c2CCCC3)c(Br)c1 + O (water)	0.008	0.133	-2.2
CC(C)(C)c1ccc(C(=O)Oc2cccc3c2C(Cl)CCC3)c(Br)c1 + Cl (hydrogen chloride) = CC(C)(C)c1ccc(C(=O)Oc2cccc3c2CCCC3)c(Br)c1 + ClCl (chlorine)	1.340	1.306	-22.1
C=Cc1ccc(C)o1 + CCl (chloromethane) = C=Cc1ccc(CCl)o1 + C (methane)	-0.069	-0.013	0.2
C=Cc1oc(CCl)cc1Cl + Cl (hydrogen chloride) = C=Cc1ccc(CCl)o1 + ClCl (chlorine)	1.152	1.131	-19.1
N#CCCC(O)C(=O)CCc1ccccc1 = N#CCC=CC(=O)CCc1ccccc1 + O (water)	0.526	-0.016	0.3
N#CCC=CC(O)(C#N)CCc1ccccc1 = N#CCC=CC(=O)CCc1ccccc1 + C#N (hydrogen cyanide)	0.417	-0.114	1.9
CS(=O)c1cccc(C(N)=O)c1N + O (water) = CSc1cccc(C(N)=O)c1N + OO (hydrogen peroxide)	2.227	2.142	-36.2
CSc1cccc(C)c1N + NC=O (formamide) = CSc1cccc(C(N)=O)c1N + C (methane)	-0.464	-0.342	5.8
CC(C)CNS(=O)(=O)CS(C)=O + O (water) = CSCS(=O)(=O)NCC(C)C + OO (hydrogen peroxide)	2.182	2.105	-35.6
CSCS(=O)(=O)NC(Cl)C(C)C + Cl (hydrogen chloride) = CSCS(=O)(=O)NCC(C)C + ClCl (chlorine)	1.332	1.290	-21.8